Computed proton affinities (isolated molecules, 298.15 K, ±1.8 kJ/mol):

**CCN[N+](=O)[O-]**

ion formed: atom; proton affinity (kJ/mol)
CC[NH2+][N+](=O)[O-]: N; 785

**C=COB(O)N1CC1**

C=COB(O)[NH+]1CC1: N; 931
C=C[OH+]B(O)N1CC1: O; 794
C=COB([OH2+])N1CC1: O; 781

**COCC=CCC(N)=O**

COCC=CCC(N)=[OH+]: O; 913

**Cc1cnnnc1**

Cc1cn[nH+]nc1: N; 899
Cc1cnn[nH+]c1: N; 878

**C#CCN=CCC(=O)O**

C#CC[NH+]=CCC(=O)O: N; 933

**CC(F)CN**

CC(F)C[NH3+]: N; 904

**N#CC(CN)CCl**

N#CC(C[NH3+])CCl: N; 884
[NH+]#CC(CN)CCl: N; 805